# Conformers of C#Cc1cocc1CO, computed (gas phase, atoms numbered as in the SMILES, hydrogens last, ±0.004 eV)

conformer: shape, energy above the lowest (eV)
1: C6-C7-C8-O9 0°; C7-C8-O9-H15 -180°, 0.000
2: C6-C7-C8-O9 107°; C7-C8-O9-H15 -50°, 0.000